## Tautomers (calculated, gas phase, 298.15 K, ±0.4 kcal/mol)

tautomer A	tautomer B	ΔH (A to B) (kcal/mol)	ΔG (A to B) (kcal/mol)	B at equilibrium (%)
O=C(O)c1cscc1O	O=C(O)C1=CSCC1=O	4.6	4.2	<1
O=C(O)c1cscc1S	O=C(O)C1=CSCC1=S	10.1	10.3	<1
O=Cc1cscc1O	O=CC1=CSCC1=O	6.2	5.1	<1
O=[N+]([O-])c1cscc1O	O=C1CSC=C1[N+](=O)[O-]	9.6	8.6	<1
O=[N+]([O-])c1cscc1S	O=[N+]([O-])C1=CSCC1=S	14.0	13.6	<1
Oc1cscc1C1CC1	O=C1CSC=C1C1CC1	0.1	-0.2	60
Oc1cscc1Cl	O=C1CSC=C1Cl	2.5	2.0	3
Sc1ccsc1	S=C1C=CSC1	8.7	9.2	<1
Sc1cscc1C1CC1	S=C1CSC=C1C1CC1	8.9	9.1	<1
Sc1cscc1S	S=C1CSCC1=S	21.7	22.0	<1
Sc1cscc1S	S=C1CSC=C1S	7.2	7.5	<1